Conformers, computed (gas phase, atoms numbered as in the SMILES, hydrogens last, ±0.004 eV):

N#CC[C@@H](Cl)Cc1ccccc1:

conformer  shape                                                  relative energy (eV)
1          C2-C3-C4-Cl5 -69°; C3-C4-C6-C7 59°; C4-C6-C7-C8 74°    0.000
2          C2-C3-C4-Cl5 176°; C3-C4-C6-C7 -53°; C4-C6-C7-C8 93°   0.009
3          C2-C3-C4-Cl5 174°; C3-C4-C6-C7 173°; C4-C6-C7-C8 97°   0.041
4          C2-C3-C4-Cl5 65°; C3-C4-C6-C7 63°; C4-C6-C7-C8 -107°   0.053
5          C2-C3-C4-Cl5 -67°; C3-C4-C6-C7 172°; C4-C6-C7-C8 100°  0.075

N#CC[C@@H](Cl)c1ccncc1:

conformer  shape                                relative energy (eV)
1          C2-C3-C4-Cl5 175°; C3-C4-C6-C7 109°  0.000
2          C2-C3-C4-Cl5 63°; C3-C4-C6-C7 106°   0.026

N#CCC[C@@H](Cl)C(F)(F)F:

conformer  shape                                                    relative energy (eV)
1          C2-C3-C4-C5 60°; C3-C4-C5-Cl6 63°; C4-C5-C7-F8 -180°     0.000
2          C2-C3-C4-C5 177°; C3-C4-C5-Cl6 63°; C4-C5-C7-F8 179°     0.045
3          C2-C3-C4-C5 173°; C3-C4-C5-Cl6 -62°; C4-C5-C7-F8 52°     0.067
4          C2-C3-C4-C5 -55°; C3-C4-C5-Cl6 172°; C4-C5-C7-F8 -175°   0.072
5          C2-C3-C4-C5 -170°; C3-C4-C5-Cl6 175°; C4-C5-C7-F8 -174°  0.113

N#CCC[C@@H](Cl)C1CC1:

conformer  shape                                                  relative energy (eV)
1          C2-C3-C4-C5 61°; C3-C4-C5-Cl6 62°; C4-C5-C7-C8 88°     0.000
2          C2-C3-C4-C5 175°; C3-C4-C5-Cl6 61°; C4-C5-C7-C8 87°    0.038
3          C2-C3-C4-C5 61°; C3-C4-C5-Cl6 63°; C4-C5-C7-C8 -154°   0.050
4          C2-C3-C4-C5 -78°; C3-C4-C5-Cl6 -66°; C4-C5-C7-C8 81°   0.062
5          C2-C3-C4-C5 179°; C3-C4-C5-Cl6 -65°; C4-C5-C7-C8 152°  0.063